# Calculated bond lengths and angles (gas phase, atoms numbered as in the SMILES, hydrogens last)

## C=CC/C=C(/C)c1ccc(OC)cc1

bond: length (Å)
C1=C2: 1.332
C2-C3: 1.505
C3-C4: 1.497
C4=C5: 1.341
C5-C6: 1.504
C5-C7: 1.483
C7:C8: 1.402
C8:C9: 1.383
C9:C10: 1.396
C10-O11: 1.360
O11-C12: 1.414
C10:C13: 1.391
C13:C14: 1.395
C14:C7: 1.392
C1-H15: 1.082
C1-H16: 1.080
C2-H17: 1.085
C3-H18: 1.094
C3-H19: 1.092
C4-H20: 1.086
C6-H21: 1.088
C6-H22: 1.091
C6-H23: 1.091
C8-H24: 1.082
C9-H25: 1.081
C12-H26: 1.091
C12-H27: 1.091
C12-H28: 1.085
C13-H29: 1.079
C14-H30: 1.082

angle: value (degrees)
C1-C2-C3: 125.4
C2-C3-C4: 114.6
C3-C4-C5: 126.9
C4-C5-C6: 120.8
C4-C5-C7: 123.1
C6-C5-C7: 116.2
C5-C7-C8: 120.9
C5-C7-C14: 121.3
C8-C7-C14: 117.7
C7-C8-C9: 121.3
C8-C9-C10: 120.1
C9-C10-O11: 115.8
C9-C10-C13: 119.6
O11-C10-C13: 124.5

## C=CC/C=C(\C)c1ccc(OC)cc1

bond: length (Å)
C1=C2: 1.332
C2-C3: 1.507
C3-C4: 1.499
C4=C5: 1.343
C5-C6: 1.503
C5-C7: 1.481
C7:C8: 1.402
C8:C9: 1.384
C9:C10: 1.394
C10-O11: 1.360
O11-C12: 1.414
C10:C13: 1.392
C13:C14: 1.393
C14:C7: 1.394
C1-H15: 1.082
C1-H16: 1.080
C2-H17: 1.085
C3-H18: 1.093
C3-H19: 1.093
C4-H20: 1.084
C6-H21: 1.086
C6-H22: 1.090
C6-H23: 1.092
C8-H24: 1.081
C9-H25: 1.081
C12-H26: 1.091
C12-H27: 1.091
C12-H28: 1.085
C13-H29: 1.079
C14-H30: 1.081

angle: value (degrees)
C1-C2-C3: 125.5
C2-C3-C4: 114.7
C3-C4-C5: 126.1
C4-C5-C6: 122.6
C4-C5-C7: 120.6
C6-C5-C7: 116.8
C5-C7-C8: 121.1
C5-C7-C14: 121.6
C8-C7-C14: 117.3
C7-C8-C9: 121.5
C8-C9-C10: 120.2
C9-C10-O11: 116.0
C9-C10-C13: 119.5
O11-C10-C13: 124.5